Bond strengths (computed, gas phase, 298.15 K, some bonds left out, machine-learned potential, ±2 kJ/mol)

CSC1=NNCC1

bond	radicals formed	bond dissociation enthalpy (kJ/mol)
C-S	methyl radical, [CH3] + [S]C1=NNCC1	268.9
N-H	CSC1=N[N]CC1 + hydrogen atom, [H]	348.2
C-H	CSC1=NNC[CH]1 + hydrogen atom, [H]	353.7
C-S	C[S] + [C]1=NNCC1	374.6
C-H	CSC1=NN[CH]C1 + hydrogen atom, [H]	378.1
C-H	[CH2]SC1=NNCC1 + hydrogen atom, [H]	399.0

Brc1ccc(C2CC2)cn1

bond	radicals formed	bond dissociation enthalpy (kJ/mol)
C-Br	bromine atom, [Br] + [c]1ccc(C2CC2)cn1	326.3
C-H	Brc1ccc([C]2CC2)cn1 + hydrogen atom, [H]	409.8
C-H	Brc1ccc(C2CC2)[c]n1 + hydrogen atom, [H]	448.9
C-H	Brc1ccc(C2[CH]C2)cn1 + hydrogen atom, [H]	453.9
C-H	Brc1c[c]c(C2CC2)cn1 + hydrogen atom, [H]	467.9
C-H	Brc1[c]cc(C2CC2)cn1 + hydrogen atom, [H]	477.1
C-C	Brc1cc[c]cn1 + [CH]1CC1	478.4

COc1cccc(OC)c1

bond	radicals formed	bond dissociation enthalpy (kJ/mol)
C-O	methyl radical, [CH3] + COc1cccc([O])c1	266.9
C-H	[CH2]Oc1cccc(OC)c1 + hydrogen atom, [H]	408.4
C-O	methoxy radical, C[O] + COc1c[c]ccc1	425.9
C-H	COc1c[c]cc(OC)c1 + hydrogen atom, [H]	470.4
C-H	COc1[c]c(OC)ccc1 + hydrogen atom, [H]	473.7
C-H	COc1[c]ccc(OC)c1 + hydrogen atom, [H]	475.3

C=C(C)CC(=O)CN(C)C

bond	radicals formed	bond dissociation enthalpy (kJ/mol)
C-C	[CH2]C(=C)C + CN(C)C[C]=O	290.4
C-N	[CH2]C(=O)CC(=C)C + C[N]C	306.3
C-C	C=C(C)C[C]=O + [CH2]N(C)C	313.5
C-H	C=C(C)CC(=O)[CH]N(C)C + hydrogen atom, [H]	326.3
C-N	C=C(C)CC(=O)C[N]C + methyl radical, [CH3]	329.7
C-H	C=C(C)[CH]C(=O)CN(C)C + hydrogen atom, [H]	345.3
C-H	[CH2]C(=C)CC(=O)CN(C)C + hydrogen atom, [H]	370.1
C-C	C=[C]C + [CH2]C(=O)CN(C)C	386.1
C-H	[CH2]N(C)CC(=O)CC(=C)C + hydrogen atom, [H]	389.3
C-C	C=[C]CC(=O)CN(C)C + methyl radical, [CH3]	419.4
C-H	[CH]=C(C)CC(=O)CN(C)C + hydrogen atom, [H]	471.1

CSC(N)C(=O)OCS

bond	radicals formed	bond dissociation enthalpy (kJ/mol)
C-S	C[S] + N[CH]C(=O)OCS	220.4
C-N	CS[CH]C(=O)OCS + amino radical, [NH2]	302.2
C-S	[CH2]OC(=O)C(N)SC + sulfanyl radical, [SH]	307.0
C-S	methyl radical, [CH3] + NC([S])C(=O)OCS	310.6
C-H	CS[C](N)C(=O)OCS + hydrogen atom, [H]	329.0
C-C	CS[CH]N + O=[C]OCS	346.4
S-H	CSC(N)C(=O)OC[S] + hydrogen atom, [H]	366.9
C-H	[CH2]SC(N)C(=O)OCS + hydrogen atom, [H]	396.6
C-H	CSC(N)C(=O)O[CH]S + hydrogen atom, [H]	408.0
C-O	CSC(N)[C]=O + [O]CS	412.7
N-H	CSC([NH])C(=O)OCS + hydrogen atom, [H]	421.7

COP(=O)(O)OCCl

bond	radicals formed	bond dissociation enthalpy (kJ/mol)
C-Cl	[CH2]OP(=O)(O)OC + chlorine atom, [Cl]	350.7
C-O	COP([O])(=O)O + [CH2]Cl	376.0
C-O	methyl radical, [CH3] + [O]P(=O)(O)OCCl	389.7
C-H	COP(=O)(O)O[CH]Cl + hydrogen atom, [H]	413.0
C-H	[CH2]OP(=O)(O)OCCl + hydrogen atom, [H]	420.0
O-P	CO[P](=O)O + [O]CCl	459.1
O-P	methoxy radical, C[O] + O=[P](O)OCCl	477.2
O-H	COP([O])(=O)OCCl + hydrogen atom, [H]	485.6
O-P	CO[P](=O)OCCl + hydroxyl radical, [OH]	518.7

CN(C)CC=NCC(=O)O

bond	radicals formed	bond dissociation enthalpy (kJ/mol)
C-N	C[N]C + [CH2]C=NCC(=O)O	284.9
C-N	CN(C)CC=[N] + [CH2]C(=O)O	292.3
C-H	CN(C)[CH]C=NCC(=O)O + hydrogen atom, [H]	322.8
C-N	methyl radical, [CH3] + C[N]CC=NCC(=O)O	331.7
C-C	[CH2]N=CCN(C)C + O=[C]O	334.8
C-H	CN(C)CC=N[CH]C(=O)O + hydrogen atom, [H]	350.9
C-C	[CH2]N(C)C + [CH]=NCC(=O)O	351.0
C-H	[CH2]N(C)CC=NCC(=O)O + hydrogen atom, [H]	391.0
C-H	CN(C)C[C]=NCC(=O)O + hydrogen atom, [H]	414.9
C-O	CN(C)CC=NC[C]=O + hydroxyl radical, [OH]	458.7
O-H	CN(C)CC=NCC([O])=O + hydrogen atom, [H]	462.8